**Calculated bond lengths and angles (gas phase, atoms numbered as in the SMILES, hydrogens last)**

O=C(O[C@H]1CCC[C@@H](CCO)CC1)N1CCCS1:

bond: length (Å)
- O1=C2: 1.214
- C2-O3: 1.343
- O3-C4: 1.449
- C4-C5: 1.522
- C5-C6: 1.531
- C6-C7: 1.529
- C7-C8: 1.531
- C8-C9: 1.530
- C9-C10: 1.513
- C10-O11: 1.425
- C8-C12: 1.533
- C12-C13: 1.527
- C2-N14: 1.359
- N14-C15: 1.463
- C15-C16: 1.522
- C16-C17: 1.524
- C17-S18: 1.803
- C13-C4: 1.520
- S18-N14: 1.727
- C4-H19: 1.089
- C5-H20: 1.093
- C5-H21: 1.091
- C6-H22: 1.091
- C6-H23: 1.090
- C7-H24: 1.093
- C7-H25: 1.095
- C8-H26: 1.093
- C9-H27: 1.093
- C9-H28: 1.094
- C10-H29: 1.093
- C10-H30: 1.094
- O11-H31: 0.958
- C12-H32: 1.094
- C12-H33: 1.092
- C13-H34: 1.091
- C13-H35: 1.094
- C15-H36: 1.088
- C15-H37: 1.091
- C16-H38: 1.089
- C16-H39: 1.089
- C17-H40: 1.087
- C17-H41: 1.090

angle: value (degrees)
- O1-C2-O3: 125.7
- O1-C2-N14: 123.3
- O3-C2-N14: 110.9
- C2-O3-C4: 116.1
- O3-C4-C5: 105.2
- O3-C4-C13: 109.6
- C5-C4-C13: 116.6
- C4-C5-C6: 114.4
- C5-C6-C7: 115.4
- C6-C7-C8: 116.0
- C7-C8-C9: 109.0
- C7-C8-C12: 113.0
- C9-C8-C12: 112.1
- C8-C9-C10: 114.2

O=C(O[C@H]1CCC[C@H](CO)C1)c1ccccn1:

bond: length (Å)
- O1=C2: 1.209
- C2-O3: 1.328
- O3-C4: 1.451
- C4-C5: 1.520
- C5-C6: 1.525
- C6-C7: 1.525
- C7-C8: 1.526
- C8-C9: 1.518
- C9-O10: 1.420
- C8-C11: 1.526
- C2-C12: 1.501
- C12:C13: 1.392
- C13:C14: 1.387
- C14:C15: 1.388
- C15:C16: 1.391
- C16:N17: 1.333
- C11-C4: 1.516
- N17:C12: 1.336
- C4-H18: 1.089
- C5-H19: 1.089
- C5-H20: 1.094
- C6-H21: 1.092
- C6-H22: 1.090
- C7-H23: 1.092
- C7-H24: 1.096
- C8-H25: 1.096
- C9-H26: 1.091
- C9-H27: 1.095
- O10-H28: 0.959
- C11-H29: 1.095
- C11-H30: 1.089
- C13-H31: 1.079
- C14-H32: 1.081
- C15-H33: 1.080
- C16-H34: 1.082

angle: value (degrees)
- O1-C2-O3: 125.0
- O1-C2-C12: 122.3
- O3-C2-C12: 112.6
- C2-O3-C4: 116.3
- O3-C4-C5: 109.5
- O3-C4-C11: 105.6
- C5-C4-C11: 112.0
- C4-C5-C6: 111.6
- C5-C6-C7: 111.2
- C6-C7-C8: 111.2
- C7-C8-C9: 110.7
- C7-C8-C11: 110.2
- C9-C8-C11: 111.4
- C8-C9-O10: 113.3

O=C(O[C@H]1CCC[C@H](O)SC1)C1CCCCC1:

bond: length (Å)
- O1=C2: 1.207
- C2-O3: 1.346
- O3-C4: 1.449
- C4-C5: 1.511
- C5-C6: 1.527
- C6-C7: 1.538
- C7-C8: 1.516
- C8-O9: 1.415
- C8-S10: 1.839
- S10-C11: 1.803
- C2-C12: 1.506
- C12-C13: 1.526
- C13-C14: 1.525
- C14-C15: 1.525
- C15-C16: 1.525
- C16-C17: 1.524
- C11-C4: 1.524
- C17-C12: 1.535
- C4-H18: 1.089
- C5-H19: 1.091
- C5-H20: 1.088
- C6-H21: 1.091
- C6-H22: 1.089
- C7-H23: 1.091
- C7-H24: 1.089
- C8-H25: 1.092
- O9-H26: 0.960
- C11-H27: 1.089
- C11-H28: 1.089
- C12-H29: 1.092
- C13-H30: 1.091
- C13-H31: 1.092
- C14-H32: 1.091
- C14-H33: 1.094
- C15-H34: 1.094
- C15-H35: 1.091
- C16-H36: 1.091
- C16-H37: 1.094
- C17-H38: 1.094
- C17-H39: 1.092

angle: value (degrees)
- O1-C2-O3: 123.6
- O1-C2-C12: 124.8
- O3-C2-C12: 111.6
- C2-O3-C4: 116.1
- O3-C4-C5: 107.1
- O3-C4-C11: 107.6
- C5-C4-C11: 115.0
- C4-C5-C6: 116.8
- C5-C6-C7: 117.1
- C6-C7-C8: 115.1
- C7-C8-O9: 107.5
- C7-C8-S10: 114.1
- O9-C8-S10: 112.6
- C8-S10-C11: 104.5